# Computed conformers (gas phase, atoms numbered as in the SMILES, hydrogens last, machine-learned potential, ±0.1 kcal/mol)

## CC(=O)N(CN)[C@H]1CCO[C@@](Br)(/C=C/c2cncc(CO)n2)C1

conformer,shape,energy above the lowest (kcal/mol)
1,C1-C2-N4-C5 -177°; C2-N4-C5-N6 72°; N4-C5-N6-H29 -74°; C2-N4-C7-C8 129°; O10-C11-C13-C14 -1°; N4 on C7 equatorial; Br12 on C11 axial; C13 on C11 equatorial; hydrogen bond O21-H···N22 2.00 Å,0.00
2,C1-C2-N4-C5 -6°; C2-N4-C5-N6 -101°; N4-C5-N6-H29 57°; C2-N4-C7-C8 -65°; O10-C11-C13-C14 137°; N4 on C7 equatorial; Br12 on C11 axial; C13 on C11 equatorial; hydrogen bond O21-H···N22 2.01 Å,0.02
3,C1-C2-N4-C5 4°; C2-N4-C5-N6 83°; N4-C5-N6-H29 -174°; C2-N4-C7-C8 -58°; O10-C11-C13-C14 0°; N4 on C7 equatorial; Br12 on C11 axial; C13 on C11 equatorial; hydrogen bond O21-H···N22 2.00 Å,1.88
4,C1-C2-N4-C5 -8°; C2-N4-C5-N6 101°; N4-C5-N6-H29 177°; C2-N4-C7-C8 93°; O10-C11-C13-C14 137°; N4 on C7 equatorial; Br12 on C11 axial; C13 on C11 equatorial; hydrogen bond O21-H···N22 2.01 Å,1.97
5,C1-C2-N4-C5 -9°; C2-N4-C5-N6 -84°; N4-C5-N6-H29 -73°; C2-N4-C7-C8 -67°; O10-C11-C13-C14 -148°; N4 on C7 equatorial; Br12 on C11 axial; C13 on C11 equatorial; hydrogen bond O21-H···N22 2.01 Å,2.71

## CC(=O)N(CO[C@H]1NCCCS1)c1c[nH]nn1

conformer,shape,energy above the lowest (kcal/mol)
1,C1-C2-N4-C5 -4°; C2-N4-C5-O6 -81°; N4-C5-O6-C7 177°; C5-O6-C7-N8 58°; C2-N4-C13-C14 -11°; O6 on C7 axial,0.00
2,C1-C2-N4-C5 5°; C2-N4-C5-O6 84°; N4-C5-O6-C7 130°; C5-O6-C7-N8 65°; C2-N4-C13-C14 11°; O6 on C7 axial,0.39
3,C1-C2-N4-C5 4°; C2-N4-C5-O6 82°; N4-C5-O6-C7 -180°; C5-O6-C7-N8 176°; C2-N4-C13-C14 10°; O6 on C7 axial,0.42
4,C1-C2-N4-C5 7°; C2-N4-C5-O6 109°; N4-C5-O6-C7 -69°; C5-O6-C7-N8 165°; C2-N4-C13-C14 -9°; O6 on C7 axial,0.76
5,C1-C2-N4-C5 -6°; C2-N4-C5-O6 -83°; N4-C5-O6-C7 -170°; C5-O6-C7-N8 170°; C2-N4-C13-C14 -8°,4.22

## Nc1ccc([C@H]2CC[C@H](C3CCC3)C2)cc1

conformer,shape,energy above the lowest (kcal/mol)
1,H17-N1-C2-C3 -28°; C4-C5-C6-C7 -58°; C8-C9-C10-C11 171°,0.00
2,H17-N1-C2-C3 -155°; C4-C5-C6-C7 123°; C8-C9-C10-C11 -69°,0.44
3,H17-N1-C2-C3 -28°; C4-C5-C6-C7 -58°; C8-C9-C10-C11 -71°,0.44
4,H17-N1-C2-C3 -28°; C4-C5-C6-C7 -62°; C8-C9-C10-C11 -65°,0.62
5,H17-N1-C2-C3 -28°; C4-C5-C6-C7 11°; C8-C9-C10-C11 172°,0.71

## Nc1ccc([C@H]2CC[C@@H](C3CCC3)C2)cc1

conformer,shape,energy above the lowest (kcal/mol)
1,H17-N1-C2-C3 28°; C4-C5-C6-C7 -59°; C8-C9-C10-C11 -178°,0.00
2,H17-N1-C2-C3 156°; C4-C5-C6-C7 -58°; C8-C9-C10-C11 -70°,0.02
3,H17-N1-C2-C3 -156°; C4-C5-C6-C7 -60°; C8-C9-C10-C11 49°,0.45
4,H17-N1-C2-C3 -155°; C4-C5-C6-C7 123°; C8-C9-C10-C11 170°,0.77
5,H17-N1-C2-C3 156°; C4-C5-C6-C7 18°; C8-C9-C10-C11 -70°,0.83

## COC(=O)[C@H]1[C@@H]2[C@@H](C(=O)O)[C@H]12

conformer,shape,energy above the lowest (kcal/mol)
1,C1-O2-C3-O4 0°; O2-C3-C5-C6 147°; C6-C7-C8-O9 33°; C7-C8-O10-H18 180°,0.00
2,C1-O2-C3-O4 0°; O2-C3-C5-C6 145°; C6-C7-C8-O9 -146°; C7-C8-O10-H18 -180°,0.43
3,C1-O2-C3-O4 0°; O2-C3-C5-C6 -34°; C6-C7-C8-O9 33°; C7-C8-O10-H18 180°,0.56
4,C1-O2-C3-O4 0°; O2-C3-C5-C6 147°; C6-C7-C8-O9 -147°; C7-C8-O10-H18 0°,4.82

## CO/C(CC1CCC1)=N/CN(C)C

conformer,shape,energy above the lowest (kcal/mol)
1,C1-O2-C3-C4 179°; O2-C3-C4-C5 -68°; C3-C4-C5-C6 -68°; C3-N9-C10-N11 -178°; N9-C10-N11-C12 63°,0.00
2,C1-O2-C3-C4 179°; O2-C3-C4-C5 -58°; C3-C4-C5-C6 -169°; C3-N9-C10-N11 -75°; N9-C10-N11-C12 -61°,0.17
3,C1-O2-C3-C4 -178°; O2-C3-C4-C5 76°; C3-C4-C5-C6 -175°; C3-N9-C10-N11 72°; N9-C10-N11-C12 62°,0.35
4,C1-O2-C3-C4 179°; O2-C3-C4-C5 -52°; C3-C4-C5-C6 -64°; C3-N9-C10-N11 -76°; N9-C10-N11-C12 175°,0.67
5,C1-O2-C3-C4 178°; O2-C3-C4-C5 -68°; C3-C4-C5-C6 -70°; C3-N9-C10-N11 76°; N9-C10-N11-C12 -177°,0.75